Relaxed molecules: calculated positions (Å); atoms in no particular order

H1: at (-1.674, 0.362, 1.489)
F2: at (-2.873, 0.642, -2.653)
C3: at (-0.070, -0.491, 0.321)
C4: at (-0.772, 1.826, 0.165)
H5: at (1.875, -1.788, -1.679)
P6: at (1.795, -0.364, 0.287)
H7: at (0.195, 2.321, 0.094)
H8: at (-0.348, -1.493, 0.650)
C9: at (-1.102, 1.197, -1.191)
C10: at (-0.581, -0.249, -1.083)
F11: at (-3.062, 2.456, -1.515)
H12: at (-1.506, 2.568, 0.471)
C13: at (-2.584, 1.204, -1.484)
H14: at (3.204, -1.117, 2.097)
H15: at (1.624, -1.917, 2.186)
H16: at (1.818, -0.235, 2.727)
F17: at (-3.277, 0.546, -0.538)
H18: at (-0.620, 1.689, -2.034)
H19: at (1.702, -2.767, -0.213)
H20: at (3.271, -2.038, -0.623)
O21: at (-0.570, -1.040, -1.991)
C22: at (-0.679, 0.647, 1.146)
C23: at (2.191, -1.892, -0.644)
H24: at (-0.089, 0.904, 2.025)
C25: at (2.130, -0.971, 1.989)

Bonds of each atom but hydrogen, with their lengths:
F2: C13 1.329
C3: P6 1.870, H8 1.091, C10 1.514, C22 1.532
C4: H7 1.089, C9 1.531, H12 1.088, C22 1.537
P6: C3 1.870, C23 1.833, C25 1.838
C9: C4 1.531, C10 1.541, C13 1.511, H18 1.089
C10: C3 1.514, C9 1.541, O21 1.204
F11: C13 1.341
C13: F2 1.329, C9 1.511, F11 1.341, F17 1.345
F17: C13 1.345
O21: C10 1.204
C22: H1 1.090, C3 1.532, C4 1.537, H24 1.089
C23: H5 1.087, P6 1.833, H19 1.091, H20 1.090
C25: P6 1.838, H14 1.089, H15 1.091, H16 1.088

Double bond: C10=O21

SMILES: CP(C)[C@H]1CC[C@H](C(F)(F)F)C1=O

Atoms in the order of the SMILES: C25, P6, C23, C3, C22, C4, C9, C13, F11, F17, F2, C10, O21

---

C1: at (2.873, 0.456, -0.414)
H2: at (-4.943, -0.840, 1.168)
H3: at (1.987, 1.218, -2.700)
O4: at (0.588, 0.088, -0.139)
C5: at (4.767, 1.353, -2.052)
C6: at (-1.190, -0.852, 1.722)
C7: at (3.922, 0.940, -1.299)
C8: at (-3.870, -0.837, 1.308)
N9: at (-3.430, -1.298, 2.484)
N10: at (1.162, 0.926, -2.185)
H11: at (-1.764, -1.672, 3.622)
C12: at (-1.659, -0.376, 0.506)
H13: at (2.861, 1.035, 0.511)
C14: at (-2.110, -1.297, 2.667)
C15: at (-3.037, -0.372, 0.303)
H16: at (-0.132, -0.878, 1.936)
H17: at (-3.460, -0.011, -0.626)
H18: at (-0.861, -0.502, -1.481)
C19: at (1.496, 0.530, -1.033)
H20: at (-1.025, 1.137, -0.876)
C21: at (-0.762, 0.118, -0.589)
H22: at (3.062, -0.580, -0.128)
H23: at (5.523, 1.716, -2.703)

Bonds of each atom but hydrogen, with their lengths:
C1: C7 1.455, H13 1.091, C19 1.512, H22 1.091
O4: C19 1.349, C21 1.423
C5: C7 1.205, H23 1.062
C6: C12 1.388, C14 1.392, H16 1.080
C7: C1 1.455, C5 1.205
C8: H2 1.082, N9 1.338, C15 1.386
N9: C8 1.338, C14 1.333
N10: H3 1.015, C19 1.263
C12: C6 1.388, C15 1.393, C21 1.499
C14: C6 1.392, N9 1.333, H11 1.083
C15: C8 1.386, C12 1.393, H17 1.083
C19: C1 1.512, O4 1.349, N10 1.263
C21: O4 1.423, C12 1.499, H18 1.091, H20 1.091

Double bond: N10=C19
Triple bond: C5#C7
Aromatic bonds: C6:C12, C6:C14, C8:N9, C8:C15, N9:C14, C12:C15

SMILES: C#CCC(=N)OCc1ccncc1

Atoms in the order of the SMILES: C5, C7, C1, C19, N10, O4, C21, C12, C15, C8, N9, C14, C6